# Calculated binding of pairs of molecules (gas phase, best geometry found, against the relaxed molecules far apart, ±0.4 kJ/mol)

| pair | energy gained on contact (kJ/mol) |
| --- | --- |
| C=C=CN with CC(=O)O | 42 |
| CB(C)CBr with C=C | 9 |
| CNC with c1ccsc1 | 16 |
| O=C=O with CP | 9 |
| CC(O)(O)CO with F | 46 |
| CS(C)=O with C1=CCC=C1 | 22 |
| O=C(O)C1=CC1 with COC | 44 |
| CC(N)=O with CCl | 19 |